**Calculated vibrations (isolated molecules, harmonic)**

CN[C@H]1CC[C@H](S(=O)(=O)c2ccccn2)C[C@@H]1[N+](=O)[O-], C12H17N3O4S:

Harmonic vibrations (cm^-1): 25, 33, 37, 50, 73, 93, 110, 130, 154, 176, 199, 211, 242, 246, 273, 286, 303, 339, 354, 365, 405, 413, 465, 477, 493, 528, 551, 565, 615, 632, 711, 747, 752, 759, 786, 802, 834, 849, 874, 921, 924, 935, 986, 990, 1009, 1014, 1022, 1034, 1062, 1073, 1102, 1106, 1119, 1133, 1141, 1147, 1166, 1174, 1194, 1200, 1222, 1237, 1272, 1282, 1286, 1304, 1318, 1330, 1342, 1347, 1372, 1380, 1386, 1391, 1408, 1420, 1463, 1463, 1490, 1495, 1498, 1505, 1511, 1518, 1536, 1608, 1615, 1628, 2962, 2979, 3037, 3047, 3052, 3074, 3093, 3100, 3107, 3115, 3117, 3136, 3187, 3201, 3216, 3226, 3526
Zero-point energy: 8.134 eV
Entropy at 298.15 K (vibrations below 60 cm^-1 counted as 60): 586.3 J/(mol K)
Rotational constants (GHz): 0.536, 0.197, 0.164

CN[C@H]1CC[C@@H](S(=O)(=O)c2ccccn2)C[C@@H]1[N+](=O)[O-], C12H17N3O4S:

Harmonic vibrations (cm^-1): 25, 32, 37, 49, 59, 93, 120, 141, 158, 187, 199, 213, 239, 265, 290, 295, 322, 344, 361, 368, 398, 405, 459, 469, 498, 557, 577, 599, 624, 667, 684, 748, 752, 763, 784, 792, 801, 861, 874, 888, 923, 932, 956, 965, 989, 1009, 1021, 1024, 1062, 1064, 1088, 1104, 1106, 1132, 1145, 1148, 1159, 1165, 1197, 1201, 1221, 1232, 1260, 1281, 1309, 1317, 1324, 1333, 1343, 1364, 1384, 1385, 1392, 1398, 1405, 1418, 1462, 1463, 1474, 1490, 1494, 1495, 1506, 1513, 1531, 1604, 1616, 1627, 2980, 2987, 3044, 3055, 3064, 3088, 3089, 3099, 3101, 3114, 3129, 3133, 3185, 3199, 3214, 3224, 3518
Zero-point energy: 8.137 eV
Entropy at 298.15 K (vibrations below 60 cm^-1 counted as 60): 583.2 J/(mol K)
Rotational constants (GHz): 0.546, 0.195, 0.182

CN[C@H]1CC[C@H](S(=O)(=O)c2ccco2)[C@H](OC)S1, C11H17NO4S2:

Harmonic vibrations (cm^-1): 30, 40, 56, 71, 79, 110, 126, 140, 159, 163, 187, 202, 213, 232, 251, 268, 285, 302, 345, 364, 394, 411, 452, 469, 496, 551, 606, 623, 631, 666, 669, 742, 765, 770, 820, 854, 875, 898, 903, 921, 933, 955, 1001, 1014, 1026, 1054, 1092, 1093, 1114, 1145, 1154, 1159, 1176, 1184, 1185, 1198, 1201, 1218, 1224, 1254, 1259, 1264, 1297, 1300, 1331, 1354, 1364, 1388, 1400, 1404, 1411, 1462, 1473, 1485, 1495, 1498, 1499, 1504, 1505, 1516, 1529, 1599, 3005, 3007, 3015, 3028, 3060, 3063, 3082, 3083, 3086, 3087, 3116, 3130, 3154, 3265, 3278, 3290, 3524
Zero-point energy: 7.695 eV
Entropy at 298.15 K (vibrations below 60 cm^-1 counted as 60): 580.6 J/(mol K)
Rotational constants (GHz): 0.673, 0.232, 0.202